Reaction enthalpies from bond strengths (calculated, gas phase, 298.15 K, bond dissociation enthalpies in kcal/mol, ±0.6 kcal/mol)

O=C1CC(Br)CN1C(F)(F)F + ammonia (N) -> NC1CC(=O)N(C(F)(F)F)C1 + hydrogen bromide (Br); broken C-Br in O=C1CC(Br)CN1C(F)(F)F 67.4, N-H in ammonia (N) 107.2; formed C-N in NC1CC(=O)N(C(F)(F)F)C1 85.2, Br-H in hydrogen bromide (Br) 87.2; ΔH 174.6 - 172.4 = 2.2 kcal/mol

CCC(=O)c1cccc([N+](=O)[O-])c1 + water (O) -> CCC(=O)c1cc(O)cc([N+](=O)[O-])c1 + hydrogen ([H][H]); broken C-H in CCC(=O)c1cccc([N+](=O)[O-])c1 113.5, O-H in water (O) 118.6; formed C-O in CCC(=O)c1cc(O)cc([N+](=O)[O-])c1 112.3, H-H in hydrogen ([H][H]) 104.1; ΔH 232.1 - 216.4 = 15.7 kcal/mol

[N-]=[N+]=CC(=O)Cc1ccco1 + methane (C) -> 2-methylfuran (Cc1ccco1) + CC(=O)C=[N+]=[N-]; broken C-C in [N-]=[N+]=CC(=O)Cc1ccco1 107.0, C-H in methane (C) 104.7; formed C-C in 2-methylfuran (Cc1ccco1) 112.9, C-H in CC(=O)C=[N+]=[N-] 96.0; ΔH 211.7 - 208.9 = 2.8 kcal/mol

CSc1cccc(S(=O)(=O)NCO)c1 + ammonia (N) -> hydroxylamine (NO) + CNS(=O)(=O)c1cccc(SC)c1; broken O-C in CSc1cccc(S(=O)(=O)NCO)c1 95.0, N-H in ammonia (N) 107.2; formed O-N in hydroxylamine (NO) 63.6, C-H in CNS(=O)(=O)c1cccc(SC)c1 95.8; ΔH 202.2 - 159.4 = 42.8 kcal/mol